**Isomers, computed (gas phase, 298.15 K)**

C11H20NOP (±0.6 kcal/mol)

isomer: relative enthalpy (kcal/mol)
CP(C)[C@]12CC[C@H](C(N)=O)C[C@H]1CC2: 0.0
C=CC(=O)[C@H]1CCN(P(C)C)C[C@@H]1C: 12.0
CP(C)[C@H]1C[C@H]2C[C@H](C=O)[C@H]2CCN1: 31.0
C#C[C@]1(OCC)C[C@@]1(N(C)C)P(C)C: 85.7

C15H22N6O3 (±0.3 kcal/mol)

C#CO[C@H]1CC[C@H](C(=O)C(C)(C)NC(=O)c2nn[nH]n2)CCNC1: 0.0
C#CO[C@H]1CC[C@@H](C(=O)C(C)(C)NC(=O)c2nn[nH]n2)CCNC1: 1.9

C6H6O3 (±0.4 kcal/mol)

CC#CCC(=O)C(=O)O: 0.0
C#CC(=O)CC(=O)OC: 13.3
CC(=O)OCC#CC=O: 14.6
C#CC(=O)CC(=O)CO: 22.5

C7H9ClO2 (±0.2 kcal/mol)

O=C(/C=C(\O)C1CC1)CCl: 0.0
O=C(/C=C(/O)C1CC1)CCl: 9.0